**Calculated conformers (gas phase, atoms numbered as in the SMILES, hydrogens last, ±0.1 kcal/mol)**

OB(O)c1cc(/C=N\c2ccccc2)c2nnncc2c1

{"conformer": "1", "shape": "H22-O1-B2-O3 1°; O1-B2-O3-H23 0°; O1-B2-C4-C5 2°; C5-C6-C7-N8 41°; C7-N8-C9-C10 62°", "relative_energy_kcal_per_mol": 0.00}
{"conformer": "2", "shape": "H22-O1-B2-O3 0°; O1-B2-O3-H23 -180°; O1-B2-C4-C5 -1°; C5-C6-C7-N8 122°; C7-N8-C9-C10 122°", "relative_energy_kcal_per_mol": 0.66}

O=C(Nc1cccs1)N[C@H]1CO1

{"conformer": "1", "shape": "O1-C2-N3-C4 0°; C2-N3-C4-C5 -178°; O1-C2-N9-C10 -151°; C2-N9-C10-C11 -146°; hydrogen bond N3-H···O12 2.16 Å", "relative_energy_kcal_per_mol": 0.00}
{"conformer": "2", "shape": "O1-C2-N3-C4 -2°; C2-N3-C4-C5 -179°; O1-C2-N9-C10 -14°; C2-N9-C10-C11 -174°", "relative_energy_kcal_per_mol": 0.92}
{"conformer": "3", "shape": "O1-C2-N3-C4 1°; C2-N3-C4-C5 0°; O1-C2-N9-C10 -150°; C2-N9-C10-C11 -146°; hydrogen bond N3-H···O12 2.13 Å", "relative_energy_kcal_per_mol": 1.00}
{"conformer": "4", "shape": "O1-C2-N3-C4 1°; C2-N3-C4-C5 179°; O1-C2-N9-C10 161°; C2-N9-C10-C11 87°", "relative_energy_kcal_per_mol": 2.85}

C1CCSCOC1

{"conformer": "1", "shape": "differs in other angles", "relative_energy_kcal_per_mol": 0.00}
{"conformer": "2", "shape": "differs in other angles", "relative_energy_kcal_per_mol": 0.14}
{"conformer": "3", "shape": "differs in other angles", "relative_energy_kcal_per_mol": 1.45}
{"conformer": "4", "shape": "differs in other angles", "relative_energy_kcal_per_mol": 2.84}

N#Cc1cc(CO)ccc1CO

{"conformer": "1", "shape": "C4-C5-C6-O7 37°; C5-C6-O7-H16 61°; C9-C10-C11-O12 3°; C10-C11-O12-H21 -179°", "relative_energy_kcal_per_mol": 0.00}
{"conformer": "2", "shape": "C4-C5-C6-O7 168°; C5-C6-O7-H16 176°; C9-C10-C11-O12 -113°; C10-C11-O12-H21 -79°", "relative_energy_kcal_per_mol": 0.17}
{"conformer": "3", "shape": "C4-C5-C6-O7 -42°; C5-C6-O7-H16 -61°; C9-C10-C11-O12 16°; C10-C11-O12-H21 73°", "relative_energy_kcal_per_mol": 0.25}
{"conformer": "4", "shape": "C4-C5-C6-O7 1°; C5-C6-O7-H16 180°; C9-C10-C11-O12 -1°; C10-C11-O12-H21 179°", "relative_energy_kcal_per_mol": 0.46}
{"conformer": "5", "shape": "C4-C5-C6-O7 -7°; C5-C6-O7-H16 176°; C9-C10-C11-O12 -19°; C10-C11-O12-H21 -73°", "relative_energy_kcal_per_mol": 0.64}

C#Cc1cccc(/C=C/B(O)O)c1

{"conformer": "1", "shape": "C6-C7-C8-C9 -178°; C8-C9-B10-O11 0°; C9-B10-O11-H20 180°; C9-B10-O12-H21 0°", "relative_energy_kcal_per_mol": 0.00}
{"conformer": "2", "shape": "C6-C7-C8-C9 -3°; C8-C9-B10-O11 179°; C9-B10-O11-H20 -180°; C9-B10-O12-H21 0°", "relative_energy_kcal_per_mol": 0.48}
{"conformer": "3", "shape": "C6-C7-C8-C9 0°; C8-C9-B10-O11 -180°; C9-B10-O11-H20 180°; C9-B10-O12-H21 -180°", "relative_energy_kcal_per_mol": 2.42}

C#Cc1cccc(/C=C\B(O)O)c1

{"conformer": "1", "shape": "C6-C7-C8-C9 44°; C8-C9-B10-O11 -167°; C9-B10-O11-H20 -178°; C9-B10-O12-H21 -4°", "relative_energy_kcal_per_mol": 0.00}
{"conformer": "2", "shape": "C6-C7-C8-C9 -135°; C8-C9-B10-O11 16°; C9-B10-O11-H20 -5°; C9-B10-O12-H21 -178°", "relative_energy_kcal_per_mol": 0.06}
{"conformer": "3", "shape": "C6-C7-C8-C9 -144°; C8-C9-B10-O11 -153°; C9-B10-O11-H20 4°; C9-B10-O12-H21 179°", "relative_energy_kcal_per_mol": 2.20}